Tautomers, calculated (gas phase, 298.15 K, ±0.5 kcal/mol)

{"tautomer_a": "CC(=O)c1c[nH]c(C(C)C)c1", "tautomer_b": "C=C(O)c1c[nH]c(C(C)C)c1", "delta_h_a_to_b_kcal_per_mol": 13.4, "delta_g_a_to_b_kcal_per_mol": 13.9}
{"tautomer_a": "CC(=O)c1c[nH]c(C(C)C)c1", "tautomer_b": "CC(O)=C1C=NC(C(C)C)=C1", "delta_h_a_to_b_kcal_per_mol": 18.7, "delta_g_a_to_b_kcal_per_mol": 19.2}
{"tautomer_a": "CC(=O)c1c[nH]c(C(C)C)c1", "tautomer_b": "CC(=O)C1C=NC(C(C)C)=C1", "delta_h_a_to_b_kcal_per_mol": 19.6, "delta_g_a_to_b_kcal_per_mol": 19.6}
{"tautomer_a": "CC(=O)c1c[nH]c(C(C)C)c1", "tautomer_b": "C=C(O)C1C=NC(C(C)C)=C1", "delta_h_a_to_b_kcal_per_mol": 31.2, "delta_g_a_to_b_kcal_per_mol": 31.8}
{"tautomer_a": "CB(C)COC(C)=O", "tautomer_b": "C=C(O)OCB(C)C", "delta_h_a_to_b_kcal_per_mol": 25.8, "delta_g_a_to_b_kcal_per_mol": 27.2}
{"tautomer_a": "C=Cc1cccc(C(=O)CC(C)=O)c1", "tautomer_b": "C=Cc1cccc(C(O)=CC(C)=O)c1", "delta_h_a_to_b_kcal_per_mol": -2.6, "delta_g_a_to_b_kcal_per_mol": -2.4}
{"tautomer_a": "C=Cc1cccc(C(=O)CC(C)=O)c1", "tautomer_b": "C=Cc1cccc(C(=O)C=C(C)O)c1", "delta_h_a_to_b_kcal_per_mol": -3.0, "delta_g_a_to_b_kcal_per_mol": -2.2}
{"tautomer_a": "C=Cc1cccc(C(=O)CC(C)=O)c1", "tautomer_b": "C=Cc1cccc(C(=O)CC(=C)O)c1", "delta_h_a_to_b_kcal_per_mol": 11.5, "delta_g_a_to_b_kcal_per_mol": 12.2}
{"tautomer_a": "C=Cc1cccc(C(=O)CC(C)=O)c1", "tautomer_b": "C=Cc1cccc(C(O)=CC(=C)O)c1", "delta_h_a_to_b_kcal_per_mol": 16.1, "delta_g_a_to_b_kcal_per_mol": 16.7}